Reaction enthalpies from bond strengths, calculated (gas phase, 298.15 K, bond dissociation enthalpies in kJ/mol, machine-learned potential, ±3 kJ/mol)

CC(=O)c1cccc(C(=O)NCN)c1 + CCl (chloromethane) → CNC(=O)c1cccc(C(C)=O)c1 + NCCl
Broken: N-C in CC(=O)c1cccc(C(=O)NCN)c1 382.6, C-Cl in CCl (chloromethane) 349.7
Formed: N-C in CNC(=O)c1cccc(C(C)=O)c1 392.1, C-Cl in NCCl 342.8
ΔH = 732.3 - 734.9 = -2.6 kJ/mol